Bond lengths and angles of NC(=O)CCOc1cnncc1CNC[C@H]1CCO[C@@H]2CO[C@H]12, computed (isolated molecules, atoms numbered as in the SMILES, hydrogens last):

| bond | length (Å) |
| --- | --- |
| N1-C2 | 1.357 |
| C2=O3 | 1.216 |
| C2-C4 | 1.515 |
| C4-C5 | 1.509 |
| C5-O6 | 1.427 |
| O6-C7 | 1.350 |
| C7:C8 | 1.399 |
| C8:N9 | 1.331 |
| N9:N10 | 1.328 |
| N10:C11 | 1.332 |
| C11:C12 | 1.392 |
| C12-C13 | 1.510 |
| C13-N14 | 1.458 |
| N14-C15 | 1.457 |
| C15-C16 | 1.525 |
| C16-C17 | 1.548 |
| C17-C18 | 1.520 |
| C18-O19 | 1.425 |
| O19-C20 | 1.410 |
| C20-C21 | 1.533 |
| C21-O22 | 1.446 |
| O22-C23 | 1.452 |
| C12:C7 | 1.388 |
| C23-C16 | 1.515 |
| C23-C20 | 1.537 |

| angle | value (degrees) |
| --- | --- |
| N1-C2-O3 | 122.6 |
| N1-C2-C4 | 115.0 |
| O3-C2-C4 | 122.4 |
| C2-C4-C5 | 110.5 |
| C4-C5-O6 | 106.4 |
| C5-O6-C7 | 117.2 |
| O6-C7-C8 | 124.5 |
| O6-C7-C12 | 118.1 |
| C8-C7-C12 | 117.4 |
| C7-C8-N9 | 123.4 |
| C8-N9-N10 | 120.0 |
| N9-N10-C11 | 118.4 |
| N10-C11-C12 | 125.5 |
| C11-C12-C13 | 121.1 |